Tautomers, calculated (gas phase, 298.15 K, ±0.03 eV):

tautomer A: tautomer B, ΔH (A to B) (eV), ΔG (A to B) (eV)
N=C(O)c1cccc(S(=O)(=O)NCBr)c1: NC(=O)c1cccc(S(=O)(=O)NCBr)c1, -0.510, -0.525